Reaction thermochemistry (calculated, isolated molecules, 298.15 K, from a machine-learned potential, ±3 kJ/mol)

reaction	heat of reaction (kJ/mol)	ΔG (kJ/mol)
COC(=O)COC=CC=O + hydrogen peroxide (OO) = COC(=O)COC=CC(=O)O + water (O)	-361	-354
COC(=O)COC=CC=O + hydrogen chloride (Cl) = COC(=O)COCC(Cl)C=O	-20	23
COC(=O)COC=CC=O + bromine (BrBr) = COC(=O)COC(Br)C(Br)C=O	-85	-38
COC(=O)COC=CC=O + methane (C) = CCOC=CC=O + methyl formate (COC=O)	16	7